# Reaction enthalpies from bond strengths (calculated, gas phase, 298.15 K, bond dissociation enthalpies in kcal/mol, from a machine-learned potential, ±0.5 kcal/mol)

CC(=O)c1ncc(Cl)cn1 + Br → CC(=O)Br + Clc1cncnc1: ΔH -0.4 kcal/mol
  broken: C-C in CC(=O)c1ncc(Cl)cn1 91.7, Br-H in Br 87.2
  formed: C-Br in CC(=O)Br 69.3, C-H in Clc1cncnc1 110.0

CC(=O)c1ncc(S)cn1 + OO → CO + O=C(O)c1ncc(S)cn1: ΔH -64.7 kcal/mol
  broken: C-C in CC(=O)c1ncc(S)cn1 87.0, O-O in OO 50.1
  formed: C-O in CO 91.8, C-O in O=C(O)c1ncc(S)cn1 110.0

CC(C)(C)c1cnc(-c2ccccc2)nc1 + [H][H] → CC(C)c1cnc(-c2ccccc2)nc1 + C: ΔH -11.2 kcal/mol
  broken: C-C in CC(C)(C)c1cnc(-c2ccccc2)nc1 75.3, H-H in [H][H] 104.1
  formed: C-H in CC(C)c1cnc(-c2ccccc2)nc1 85.9, C-H in C 104.7